Computed effects of one substituent (gas phase, 298.15 K, ±0.5 kcal/mol):

Bond dissociation enthalpy:

substituent	molecule	product	bond dissociation enthalpy (kcal/mol)
formyl	CCCC(O)CC=O	CCCC(O)[CH]C=O + [H]	92.7
acetamido	CCCC(O)CNC(C)=O	CCCC(O)[CH]NC(C)=O + [H]	94.2
azidocarbonyl	CCCC(O)CC(=O)N=[N+]=[N-]	CCCC(O)[CH]C(=O)N=[N+]=[N-] + [H]	95.1
dimethylamino	CCCC(O)CN(C)C	CCCC(O)[CH]N(C)C + [H]	95.3
methoxycarbonyl	CCCC(O)CC(=O)OC	CCCC(O)[CH]C(=O)OC + [H]	96.4
carboxy	CCCC(O)CC(=O)O	CCCC(O)[CH]C(=O)O + [H]	96.7
methyl	CCCC(O)CC	C[CH]C(O)CCC + [H]	99.0
hydroxymethyl	CCCC(O)CCO	CCCC(O)[CH]CO + [H]	100.5

Deprotonation enthalpy:

substituent	molecule	product	deprotonation enthalpy (kcal/mol)
nitroamino	CC(C)(C)CC(=O)CN[N+](=O)[O-]	CC(C)(C)[CH-]C(=O)CN[N+](=O)[O-]	343.8
methylsulfonyl	CC(C)(C)CC(=O)CS(C)(=O)=O	CC(C)(C)[CH-]C(=O)CS(C)(=O)=O	347.2
nitro	CC(C)(C)CC(=O)C[N+](=O)[O-]	CC(C)(C)[CH-]C(=O)C[N+](=O)[O-]	347.4
carbamoyl	CC(C)(C)CC(=O)CC(N)=O	CC(C)(C)[CH-]C(=O)CC(N)=O	348.2
cyano	CC(C)(C)CC(=O)CC#N	CC(C)(C)[CH-]C(=O)CC#N	349.2
chloro	CC(C)(C)CC(=O)CCl	CC(C)(C)[CH-]C(=O)CCl	353.9
acetoxy	CC(=O)OCC(=O)CC(C)(C)C	CC(=O)OCC(=O)[CH-]C(C)(C)C	358.0
benzyl	CC(C)(C)CC(=O)CCc1ccccc1	CC(C)(C)[CH-]C(=O)CCc1ccccc1	359.2